Calculated reaction energies (gas phase, 298.15 K, ±0.8 kcal/mol)

reaction	heat of reaction (kcal/mol)	ΔG (kcal/mol)
NCCNc1cccc([N+](=O)[O-])c1 + 3 [H][H] -> NCCNc1cccc(N)c1 + 2 O	-107.7	-104.7
NCCNc1cccc([N+](=O)[O-])c1 + ClCl -> NCCNc1ccc(Cl)c([N+](=O)[O-])c1 + Cl	-22.2	-21.7
NCCNc1cccc([N+](=O)[O-])c1 + C -> CCN + CNc1cccc([N+](=O)[O-])c1	6.7	4.3
NCCNc1cccc([N+](=O)[O-])c1 + O[N+](=O)[O-] -> NCCNc1cccc([N+](=O)[O-])c1[N+](=O)[O-] + O	-20.4	-18.6